## Conformers of COc1ccc(C[P@H]CCl)cc1, calculated (isolated molecules, atoms numbered as in the SMILES, hydrogens last, machine-learned potential, ±0.1 kcal/mol)

conformer: shape, energy above the lowest (kcal/mol)
1: C1-O2-C3-C4 180°; C5-C6-C7-P8 -76°; C6-C7-P8-C9 -69°; C7-P8-C9-Cl10 -52°, 0.00
2: C1-O2-C3-C4 -179°; C5-C6-C7-P8 101°; C6-C7-P8-C9 -69°; C7-P8-C9-Cl10 -53°, 0.11
3: C1-O2-C3-C4 180°; C5-C6-C7-P8 81°; C6-C7-P8-C9 49°; C7-P8-C9-Cl10 73°, 0.61
4: C1-O2-C3-C4 180°; C5-C6-C7-P8 -95°; C6-C7-P8-C9 49°; C7-P8-C9-Cl10 74°, 0.81
5: C1-O2-C3-C4 -179°; C5-C6-C7-P8 81°; C6-C7-P8-C9 166°; C7-P8-C9-Cl10 -52°, 1.39